Bonds broken and formed (computed, isolated molecules, 298.15 K, bond dissociation enthalpies in kcal/mol, ±0.5 kcal/mol):

N#CCc1ccc[nH]1 + Cl -> N#CCCl + c1cc[nH]c1: ΔH 15.0 kcal/mol
  broken: C-C in N#CCc1ccc[nH]1 102.9, Cl-H in Cl 103.0
  formed: C-Cl in N#CCCl 71.1, C-H in c1cc[nH]c1 119.8

N#Cc1ccc(C2CC2)[nH]1 + Br -> BrC1CC1 + N#Cc1ccc[nH]1: ΔH 10.5 kcal/mol
  broken: C-C in N#Cc1ccc(C2CC2)[nH]1 121.1, Br-H in Br 87.2
  formed: C-Br in BrC1CC1 77.5, C-H in N#Cc1ccc[nH]1 120.3

NC(=O)c1ccc(C=O)[nH]1 + C -> CNC(=O)c1ccc(C=O)[nH]1 + [H][H]: ΔH 17.7 kcal/mol
  broken: N-H in NC(=O)c1ccc(C=O)[nH]1 111.5, C-H in C 104.7
  formed: N-C in CNC(=O)c1ccc(C=O)[nH]1 94.4, H-H in [H][H] 104.1